# Conformers (computed, isolated molecules, atoms numbered as in the SMILES, hydrogens last, ±0.004 eV)

## ON[C@@H]1SCCCN[C@@]2(N[C@H]3CCCNC3)CCCCC[C@H]12

conformer: shape, relative energy (eV)
- 1: H23-O1-N2-C3 55°; O1-N2-C3-S4 -67°; N8-C9-N10-C11 58°; C9-N10-C11-C12 100°; N10 on C11 equatorial, 0.000
- 2: H23-O1-N2-C3 81°; O1-N2-C3-S4 56°; N8-C9-N10-C11 79°; C9-N10-C11-C12 164°; N10 on C11 equatorial; hydrogen bond O1-H···N10 1.83 Å, 0.070
- 3: H23-O1-N2-C3 125°; O1-N2-C3-S4 -162°; N8-C9-N10-C11 62°; C9-N10-C11-C12 89°; N10 on C11 equatorial; hydrogen bond N2-H···N10 2.12 Å, 0.124
- 4: H23-O1-N2-C3 112°; O1-N2-C3-S4 -86°; N8-C9-N10-C11 83°; C9-N10-C11-C12 166°; N10 on C11 equatorial, 0.153

## ON[C@@H]1c2scnc2C[C@@H]2NCC[C@@H]21

- 1: H15-O1-N2-C3 79°; O1-N2-C3-C4 42°; hydrogen bond O1-H···N11 1.85 Å, 0.000
- 2: H15-O1-N2-C3 125°; O1-N2-C3-C4 177°, 0.066
- 3: H15-O1-N2-C3 129°; O1-N2-C3-C4 -75°, 0.096
- 4: H15-O1-N2-C3 118°; O1-N2-C3-C4 -74°, 0.102
- 5: H15-O1-N2-C3 46°; O1-N2-C3-C4 53°; hydrogen bond O1-H···N11 1.81 Å, 0.103

## ON[C@@H]1c2scnc2C[C@@H]2NCC[C@H]21

- 1: H15-O1-N2-C3 -117°; O1-N2-C3-C4 72°, 0.000
- 2: H15-O1-N2-C3 128°; O1-N2-C3-C4 -75°, 0.010
- 3: H15-O1-N2-C3 -124°; O1-N2-C3-C4 -164°, 0.065
- 4: H15-O1-N2-C3 71°; O1-N2-C3-C4 -65°, 0.198
- 5: H15-O1-N2-C3 53°; O1-N2-C3-C4 -169°, 0.228